# Tautomers (computed, gas phase, 298.15 K, ±0.02 eV)

| tautomer A | tautomer B | ΔH (A to B) (eV) | ΔG (A to B) (eV) |
| --- | --- | --- | --- |
| N=c1[nH]c(=O)[nH]cc1CF | Nc1nc(=O)[nH]cc1CF | -0.086 | -0.075 |
| Nc1nc(O)ncc1CF | Nc1nc(=O)[nH]cc1CF | 0.040 | 0.029 |
| N=c1[nH]c(O)ncc1CF | Nc1nc(=O)[nH]cc1CF | -0.537 | -0.538 |
| N=c1nc(O)[nH]cc1CF | Nc1nc(=O)[nH]cc1CF | -0.608 | -0.603 |